Computed conformers (gas phase, atoms numbered as in the SMILES, hydrogens last, from a machine-learned potential, ±0.004 eV)

**C[C@H](c1ccccc1)[C@@H](O)C[C@H]1CCCS1**

| conformer | shape | ΔE (eV) |
| --- | --- | --- |
| 1 | C1-C2-C3-C4 -57°; C1-C2-C9-O10 179°; C2-C9-O10-H27 -55°; C2-C9-C11-C12 178°; C9-C11-C12-C13 176° | 0.000 |
| 2 | C1-C2-C3-C4 -58°; C1-C2-C9-O10 -180°; C2-C9-O10-H27 -55°; C2-C9-C11-C12 -179°; C9-C11-C12-C13 -180° | 0.006 |
| 3 | C1-C2-C3-C4 -43°; C1-C2-C9-O10 64°; C2-C9-O10-H27 64°; C2-C9-C11-C12 171°; C9-C11-C12-C13 176° | 0.024 |
| 4 | C1-C2-C3-C4 139°; C1-C2-C9-O10 64°; C2-C9-O10-H27 63°; C2-C9-C11-C12 172°; C9-C11-C12-C13 177° | 0.028 |
| 5 | C1-C2-C3-C4 -19°; C1-C2-C9-O10 -64°; C2-C9-O10-H27 -173°; C2-C9-C11-C12 152°; C9-C11-C12-C13 -69° | 0.035 |

**C[C@H](c1ccccc1)[C@@H](O)C[C@@H]1CCCS1**

| conformer | shape | ΔE (eV) |
| --- | --- | --- |
| 1 | C1-C2-C3-C4 -59°; C1-C2-C9-O10 54°; C2-C9-O10-H27 171°; C2-C9-C11-C12 157°; C9-C11-C12-C13 173° | 0.000 |
| 2 | C1-C2-C3-C4 -56°; C1-C2-C9-O10 55°; C2-C9-O10-H27 170°; C2-C9-C11-C12 158°; C9-C11-C12-C13 173° | 0.000 |
| 3 | C1-C2-C3-C4 -55°; C1-C2-C9-O10 -179°; C2-C9-O10-H27 -51°; C2-C9-C11-C12 -176°; C9-C11-C12-C13 -61° | 0.003 |
| 4 | C1-C2-C3-C4 -43°; C1-C2-C9-O10 64°; C2-C9-O10-H27 65°; C2-C9-C11-C12 176°; C9-C11-C12-C13 -65° | 0.022 |
| 5 | C1-C2-C3-C4 126°; C1-C2-C9-O10 -178°; C2-C9-O10-H27 -53°; C2-C9-C11-C12 -54°; C9-C11-C12-C13 -69° | 0.041 |

**CC#CN1C[C@H]1[Si](C)(C)C**

| conformer | shape | ΔE (eV) |
| --- | --- | --- |
| 1 | C5-C6-Si7-C8 140° | 0.000 |
| 2 | C5-C6-Si7-C8 12° | 0.019 |